Conformers (calculated, gas phase, atoms numbered as in the SMILES, hydrogens last, from a machine-learned potential, ±0.004 eV)

COC(=O)/C=C/[C@@H]1C[C@H]1c1ccccc1:

conformer: shape | relative energy (eV)
1: C1-O2-C3-O4 0°; O2-C3-C5-C6 178°; C5-C6-C7-C8 -147°; C8-C9-C10-C11 127° | 0.000
2: C1-O2-C3-O4 0°; O2-C3-C5-C6 179°; C5-C6-C7-C8 -5°; C8-C9-C10-C11 30° | 0.024
3: C1-O2-C3-O4 0°; O2-C3-C5-C6 1°; C5-C6-C7-C8 -146°; C8-C9-C10-C11 132° | 0.028
4: C1-O2-C3-O4 0°; O2-C3-C5-C6 179°; C5-C6-C7-C8 -3°; C8-C9-C10-C11 115° | 0.075

COC(=O)/C=C\[C@@H]1C[C@H]1c1ccccc1:

1: C1-O2-C3-O4 0°; O2-C3-C5-C6 -177°; C5-C6-C7-C8 -147°; C8-C9-C10-C11 -145° | 0.000
2: C1-O2-C3-O4 0°; O2-C3-C5-C6 174°; C5-C6-C7-C8 -158°; C8-C9-C10-C11 101° | 0.025
3: C1-O2-C3-O4 0°; O2-C3-C5-C6 177°; C5-C6-C7-C8 -160°; C8-C9-C10-C11 -79° | 0.025
4: C1-O2-C3-O4 0°; O2-C3-C5-C6 -3°; C5-C6-C7-C8 -152°; C8-C9-C10-C11 -149° | 0.067
5: C1-O2-C3-O4 -1°; O2-C3-C5-C6 -9°; C5-C6-C7-C8 -154°; C8-C9-C10-C11 121° | 0.099

CCc1ccccc1C(C)(C)C:

1: C1-C2-C3-C4 -73°; C7-C8-C9-C10 4° | 0.000
2: C1-C2-C3-C4 -28°; C7-C8-C9-C10 -126° | 0.070
3: C1-C2-C3-C4 -94°; C7-C8-C9-C10 69° | 0.111

C#C[C@@H](O)C=C:

1: C2-C3-O4-H9 62°; C2-C3-C5-C6 -1° | 0.000
2: C2-C3-O4-H9 52°; C2-C3-C5-C6 -130° | 0.018
3: C2-C3-O4-H9 -43°; C2-C3-C5-C6 -122° | 0.036
4: C2-C3-O4-H9 -52°; C2-C3-C5-C6 8° | 0.036
5: C2-C3-O4-H9 -40°; C2-C3-C5-C6 117° | 0.038

O=C(O)C1CCc2cocc2CC1:

1: O1-C2-O3-H14 -1°; O1-C2-C4-C5 100° | 0.000
2: O1-C2-O3-H14 -1°; O1-C2-C4-C5 -8° | 0.007
3: O1-C2-O3-H14 0°; O1-C2-C4-C5 -116° | 0.019
4: O1-C2-O3-H14 0°; O1-C2-C4-C5 10° | 0.088

COC(=O)CS(=O)(=O)NCC=O:

1: C1-O2-C3-O4 -2°; O2-C3-C5-S6 -111°; C3-C5-S6-O7 162°; C5-S6-N9-C10 66°; S6-N9-C10-C11 -97° | 0.000
2: C1-O2-C3-O4 1°; O2-C3-C5-S6 -161°; C3-C5-S6-O7 60°; C5-S6-N9-C10 -89°; S6-N9-C10-C11 83°; hydrogen bond N9-H···O4 2.14 Å | 0.003
3: C1-O2-C3-O4 -1°; O2-C3-C5-S6 -118°; C3-C5-S6-O7 176°; C5-S6-N9-C10 100°; S6-N9-C10-C11 146° | 0.033
4: C1-O2-C3-O4 -1°; O2-C3-C5-S6 -126°; C3-C5-S6-O7 51°; C5-S6-N9-C10 -72°; S6-N9-C10-C11 -75° | 0.081
5: C1-O2-C3-O4 -1°; O2-C3-C5-S6 -124°; C3-C5-S6-O7 51°; C5-S6-N9-C10 -68°; S6-N9-C10-C11 -146° | 0.089